## Conformers, calculated (gas phase, atoms numbered as in the SMILES, hydrogens last, from a machine-learned potential, ±0.4 kJ/mol)

### CO/C=C/[C@](C)(CCO)c1ccccc1

conformer: shape | ΔE (kJ/mol)
- 1: C1-O2-C3-C4 1°; C3-C4-C5-C6 -7°; C4-C5-C7-C8 66°; C5-C7-C8-O9 -68°; C7-C8-O9-H28 54° | 0.00
- 2: C1-O2-C3-C4 0°; C3-C4-C5-C6 -107°; C4-C5-C7-C8 -179°; C5-C7-C8-O9 179°; C7-C8-O9-H28 -177° | 0.28
- 3: C1-O2-C3-C4 -1°; C3-C4-C5-C6 -9°; C4-C5-C7-C8 -83°; C5-C7-C8-O9 50°; C7-C8-O9-H28 -81° | 2.04
- 4: C1-O2-C3-C4 0°; C3-C4-C5-C6 -141°; C4-C5-C7-C8 -56°; C5-C7-C8-O9 -178°; C7-C8-O9-H28 64° | 5.27
- 5: C1-O2-C3-C4 -169°; C3-C4-C5-C6 4°; C4-C5-C7-C8 55°; C5-C7-C8-O9 -79°; C7-C8-O9-H28 62° | 5.79

### CO/C=C\[C@](C)(CCO)c1ccccc1

- 1: C1-O2-C3-C4 151°; C3-C4-C5-C6 -160°; C4-C5-C7-C8 -72°; C5-C7-C8-O9 79°; C7-C8-O9-H28 -84° | 0.00
- 2: C1-O2-C3-C4 169°; C3-C4-C5-C6 135°; C4-C5-C7-C8 78°; C5-C7-C8-O9 -56°; C7-C8-O9-H28 -42° | 0.71
- 3: C1-O2-C3-C4 -150°; C3-C4-C5-C6 -73°; C4-C5-C7-C8 -170°; C5-C7-C8-O9 -70°; C7-C8-O9-H28 -180° | 3.04
- 4: C1-O2-C3-C4 -154°; C3-C4-C5-C6 -69°; C4-C5-C7-C8 -64°; C5-C7-C8-O9 173°; C7-C8-O9-H28 65° | 3.08
- 5: C1-O2-C3-C4 -152°; C3-C4-C5-C6 -66°; C4-C5-C7-C8 -71°; C5-C7-C8-O9 67°; C7-C8-O9-H28 -179° | 3.51

### C/C(=C/c1ccc(C)cc1)CC(=O)O

- 1: C2-C3-C4-C5 48°; C1-C2-C11-C12 74°; C2-C11-C12-O13 19°; C11-C12-O14-H28 -178° | 0.00
- 2: C2-C3-C4-C5 -41°; C1-C2-C11-C12 -76°; C2-C11-C12-O13 -94°; C11-C12-O14-H28 -178° | 0.76
- 3: C2-C3-C4-C5 -47°; C1-C2-C11-C12 -64°; C2-C11-C12-O13 108°; C11-C12-O14-H28 179° | 2.13

### C/C(=C\c1ccc(C)cc1)CC(=O)O

- 1: C2-C3-C4-C5 -139°; C1-C2-C11-C12 -67°; C2-C11-C12-O13 -6°; C11-C12-O14-H28 179° | 0.00
- 2: C2-C3-C4-C5 -42°; C1-C2-C11-C12 -68°; C2-C11-C12-O13 -4°; C11-C12-O14-H28 179° | 1.64
- 3: C2-C3-C4-C5 41°; C1-C2-C11-C12 72°; C2-C11-C12-O13 -86°; C11-C12-O14-H28 -177° | 1.87
- 4: C2-C3-C4-C5 -142°; C1-C2-C11-C12 -71°; C2-C11-C12-O13 82°; C11-C12-O14-H28 177° | 2.31
- 5: C2-C3-C4-C5 -140°; C1-C2-C11-C12 -71°; C2-C11-C12-O13 -99°; C11-C12-O14-H28 -178° | 3.82

### COC(=O)C1CCC1

- 1: C1-O2-C3-O4 0°; O2-C3-C5-C6 128° | 0.00
- 2: C1-O2-C3-O4 -1°; O2-C3-C5-C6 -93° | 2.51
- 3: C1-O2-C3-O4 0°; O2-C3-C5-C6 -52° | 3.41
- 4: C1-O2-C3-O4 0°; O2-C3-C5-C6 44° | 6.70
- 5: C1-O2-C3-O4 179°; O2-C3-C5-C6 175° | 30.69

### CO[C@H]1Cc2ocnc2CN1

conformer: shape; ΔE (kJ/mol)
- 1: C1-O2-C3-C4 173°; 0.00
- 2: C1-O2-C3-C4 167°; 0.38
- 3: C1-O2-C3-C4 79°; 4.99
- 4: C1-O2-C3-C4 66°; 15.31